Conformers of C=CCCN(C=O)CCc1ccccc1 (computed, isolated molecules, atoms numbered as in the SMILES, hydrogens last, ±0.1 kcal/mol):

conformer: shape | ΔE (kcal/mol)
1: C1-C2-C3-C4 118°; C2-C3-C4-N5 61°; C3-C4-N5-C6 -106°; C4-N5-C6-O7 180°; C4-N5-C8-C9 103° | 0.00
2: C1-C2-C3-C4 113°; C2-C3-C4-N5 -69°; C3-C4-N5-C6 91°; C4-N5-C6-O7 178°; C4-N5-C8-C9 65° | 0.27
3: C1-C2-C3-C4 115°; C2-C3-C4-N5 178°; C3-C4-N5-C6 -106°; C4-N5-C6-O7 -179°; C4-N5-C8-C9 101° | 0.30
4: C1-C2-C3-C4 123°; C2-C3-C4-N5 -55°; C3-C4-N5-C6 105°; C4-N5-C6-O7 1°; C4-N5-C8-C9 -78° | 0.63
5: C1-C2-C3-C4 1°; C2-C3-C4-N5 180°; C3-C4-N5-C6 116°; C4-N5-C6-O7 174°; C4-N5-C8-C9 123° | 0.89